## Computed deprotonation enthalpies (gas phase, 298.15 K, ±0.4 kcal/mol)

### C=C(O)C1CC1

ion formed,atom,deprotonation enthalpy (kcal/mol)
C=C([O-])C1CC1,O,352.5

### NCCNC(=O)C(N)S

ion formed,atom,deprotonation enthalpy (kcal/mol)
NCCNC(=O)C(N)[S-],S,336.2
NCC[N-]C(=O)C(N)S,N,351.1
NCCNC(=O)[C-](N)S,C,364.1

### CC(=O)COCN

ion formed,atom,deprotonation enthalpy (kcal/mol)
[CH2-]C(=O)COCN,C,358.2
CC(=O)[CH-]OCN,C,358.7